**Geometry (computed, isolated molecules, Å, at the energy minimum)**

24
C11H9NO3
H 0.86 3.21 1.08
H -1.35 1.00 -0.89
C -0.53 -2.93 -3.09
C 0.85 1.05 0.80
C -1.02 -0.82 -1.95
H 0.19 2.72 -0.48
C -1.16 1.41 1.99
C -0.19 -1.92 -2.13
C 0.28 2.45 0.56
H 1.61 -2.92 -1.50
H -1.92 -0.72 -2.55
O 0.10 -0.60 2.49
C 0.97 -2.06 -1.36
O -2.17 1.07 2.52
C 1.29 -1.08 -0.43
H 0.74 1.31 2.93
H 1.94 1.09 0.88
C 0.47 0.04 -0.25
H -0.80 -0.73 2.83
H 2.18 -1.19 0.17
C 0.20 0.75 2.15
N -0.80 -3.74 -3.88
O -1.05 2.44 1.12
C -0.69 0.16 -1.02

Structure: N#Cc1ccc([C@H]2COC(=O)[C@H]2O)cc1

24
C11H9NO3
H -2.33 -0.82 -0.15
C -0.90 0.81 -0.41
C -2.73 1.89 0.61
H -0.72 1.57 -1.17
H -0.37 -1.40 -1.91
C 2.49 -1.81 -0.15
H -1.25 0.84 1.71
C 3.62 -2.70 -0.06
H 3.17 -0.54 1.43
O -3.33 2.81 1.09
C 1.49 -2.06 -1.10
H 1.22 0.98 1.28
H -2.41 -0.08 -1.77
C 1.29 0.13 0.62
O -3.26 1.02 -0.27
O -0.51 2.69 1.13
N 4.53 -3.41 0.01
H -1.11 3.34 1.51
C 0.28 -0.11 -0.31
C -2.23 0.11 -0.71
C 0.40 -1.20 -1.17
C -1.28 1.55 0.87
C 2.39 -0.72 0.70
H 1.57 -2.90 -1.76

Structure: N#Cc1ccc([C@H]2COC(=O)[C@@H]2O)cc1

25
C11H8N2O4
H 1.98 -0.30 -1.38
C 0.05 -0.24 -0.44
H -0.61 1.00 1.91
H -0.90 2.37 -1.71
C -1.06 -1.00 -0.07
H -1.98 -2.94 -0.04
C -0.10 -4.39 -1.25
H 1.89 -2.73 -1.85
O -1.04 3.26 0.13
C 1.11 -0.88 -1.09
O -0.25 3.88 2.15
N 1.40 1.51 2.03
H -1.99 1.57 -0.56
H 1.06 1.63 -0.54
H -1.89 -0.53 0.44
C -0.39 3.05 1.30
C -1.03 2.07 -0.67
O 2.38 1.91 1.42
C 0.09 1.60 1.33
C -1.12 -2.36 -0.33
O 1.39 1.05 3.15
N -0.15 -5.53 -1.47
C 0.13 1.22 -0.14
C -0.05 -2.98 -0.98
C 1.07 -2.24 -1.36

Structure: N#Cc1ccc([C@H]2COC(=O)[C@@H]2[N+](=O)[O-])cc1

20
C5H8BNO5
H 3.00 1.01 -0.14
C -0.46 -1.25 1.17
B -2.03 -0.07 -0.53
H -0.65 -0.48 1.91
H -3.89 -0.55 -0.80
H 1.09 -0.24 -1.54
H -0.62 -1.66 -0.88
N 2.28 1.71 -0.13
H -1.05 -2.13 1.39
C 0.76 -0.12 -0.51
C 0.99 1.36 -0.17
C 1.67 -0.98 0.38
O -3.04 -0.99 -0.69
O 2.86 -1.06 0.31
H 2.50 2.66 0.11
O -2.31 1.24 -0.57
C -0.61 -0.75 -0.26
O 0.94 -1.63 1.29
H -1.51 1.76 -0.37
O 0.09 2.16 0.01

Structure: NC(=O)[C@H]1C(=O)OC[C@H]1B(O)O

20
C5H8BNO5
C -0.18 0.95 1.53
H 1.50 2.07 1.86
O -2.59 -0.73 -0.04
C 0.29 0.63 0.12
O 2.15 -0.19 -1.02
C 1.01 -0.98 -1.44
H 1.35 -2.00 -1.55
N 0.60 1.78 2.24
H -2.65 -1.81 -2.19
O 2.56 1.54 0.32
O -1.72 -1.67 -2.01
O -1.23 0.50 1.96
H 0.20 -1.47 0.48
H 0.32 2.02 3.17
H 0.68 -0.60 -2.40
C -0.04 -0.79 -0.35
H -0.19 1.37 -0.53
H -2.30 -0.30 0.79
C 1.78 0.74 -0.15
B -1.54 -1.07 -0.80

Structure: NC(=O)[C@H]1C(=O)OC[C@@H]1B(O)O

21
C7H9NO4
H -0.28 -2.52 -0.80
C 1.00 0.44 -0.20
C -2.09 -0.87 0.34
C -1.40 -0.14 -0.73
O 0.01 2.52 -0.79
H -2.94 -0.41 0.82
H -1.56 -1.62 0.91
H 0.63 3.31 1.50
C 0.05 -0.38 -1.08
H 1.29 1.75 1.99
O 1.66 -0.19 2.08
H 1.97 0.53 -0.72
H 1.35 -2.10 -1.37
H -1.77 0.84 -0.99
O 0.98 -1.74 0.62
N 0.87 2.36 1.30
C 0.52 -1.79 -0.75
O -2.30 -1.21 -1.04
C 1.26 -0.48 0.98
H 0.19 -0.16 -2.13
C 0.57 1.87 0.08

Structure: NC(=O)[C@H]1C(=O)OC[C@H]1[C@@H]1CO1